**Calculated tautomeric equilibria (isolated molecules, 298.15 K, from a machine-learned potential, ±0.4 kcal/mol)**

tautomer A: tautomer B, ΔH (A to B) (kcal/mol), ΔG (A to B) (kcal/mol)
- C=C(O)CN(C(=O)O)c1ccncc1: CC(=O)CN(C(=O)O)c1ccncc1, -10.4, -11.3
- CC(O)=CN(C(=O)O)c1ccncc1: CC(=O)CN(C(=O)O)c1ccncc1, -7.4, -8.2
- CC(O)=CN(CO)C(=O)O: CC(=O)CN(CO)C(=O)O, -6.1, -6.7
- C=C(O)CN(CO)C(=O)O: CC(=O)CN(CO)C(=O)O, -12.2, -12.3
- CC(O)=CNC(=O)O: CC(=O)CNC(=O)O, -7.5, -9.2
- CC(O)=CN=C(O)O: CC(=O)CNC(=O)O, -25.6, -26.8
- C=C(O)CN=C(O)O: CC(=O)CNC(=O)O, -31.5, -32.7
- CC(=O)CN=C(O)O: CC(=O)CNC(=O)O, -19.3, -20.9
- C=C(O)N(F)C(=O)O: CC(=O)N(F)C(=O)O, -21.0, -21.5
- C=C(O)NC(=O)O: CC(=O)NC(=O)O, -20.1, -20.5
- CC(=O)N=C(O)O: CC(=O)NC(=O)O, -12.4, -12.7
- C=C(O)N=C(O)O: CC(=O)NC(=O)O, -37.4, -37.8
- CC(O)=NC(=O)O: CC(=O)NC(=O)O, -9.6, -10.0
- C=C(O)NN(C(=O)O)S(C)(=O)=O: CC(=O)NN(C(=O)O)S(C)(=O)=O, -24.4, -24.7
- CC(O)=NN(C(=O)O)S(C)(=O)=O: CC(=O)NN(C(=O)O)S(C)(=O)=O, -8.7, -8.7